## Computed conformers of COc1ccccc1F (gas phase, atoms numbered as in the SMILES, hydrogens last, from a machine-learned potential, ±0.1 kcal/mol)

conformer: shape, relative energy (kcal/mol)
- 1: C1-O2-C3-C4 0°, 0.00
- 2: C1-O2-C3-C4 178°, 2.18